## Calculated bond dissociation enthalpy by substituent (gas phase, 298.15 K, from a machine-learned potential, ±2 kJ/mol)

substituent: molecule | product | bond dissociation enthalpy (kJ/mol)
- chloro: CC(=O)OC(N)C(=O)NCCl | CC(=O)O[C](N)C(=O)NCCl + [H] | 356.1
- acetoxy: CC(=O)OCNC(=O)C(N)OC(C)=O | CC(=O)OCNC(=O)[C](N)OC(C)=O + [H] | 356.3
- acetyl: CC(=O)CNC(=O)C(N)OC(C)=O | CC(=O)CNC(=O)[C](N)OC(C)=O + [H] | 359.8
- formyl: CC(=O)OC(N)C(=O)NCC=O | CC(=O)O[C](N)C(=O)NCC=O + [H] | 360.2
- methylthio: CSCNC(=O)C(N)OC(C)=O | CSCNC(=O)[C](N)OC(C)=O + [H] | 363.1
- tert-butyl: CC(=O)OC(N)C(=O)NCC(C)(C)C | CC(=O)O[C](N)C(=O)NCC(C)(C)C + [H] | 363.1
- isopropyl: CC(=O)OC(N)C(=O)NCC(C)C | CC(=O)O[C](N)C(=O)NCC(C)C + [H] | 364.5
- fluoro: CC(=O)OC(N)C(=O)NCF | CC(=O)O[C](N)C(=O)NCF + [H] | 370.3
- trifluoromethyl: CC(=O)OC(N)C(=O)NCC(F)(F)F | CC(=O)O[C](N)C(=O)NCC(F)(F)F + [H] | 374.4
- methylsulfonyl: CC(=O)OC(N)C(=O)NCS(C)(=O)=O | CC(=O)O[C](N)C(=O)NCS(C)(=O)=O + [H] | 375.7
- ethynyl: C#CCNC(=O)C(N)OC(C)=O | C#CCNC(=O)[C](N)OC(C)=O + [H] | 376.8
- methyl: CCNC(=O)C(N)OC(C)=O | CCNC(=O)[C](N)OC(C)=O + [H] | 378.8
- methoxy: COCNC(=O)C(N)OC(C)=O | COCNC(=O)[C](N)OC(C)=O + [H] | 380.0
- carbamoyl: CC(=O)OC(N)C(=O)NCC(N)=O | CC(=O)O[C](N)C(=O)NCC(N)=O + [H] | 383.5
- acetamido: CC(=O)NCNC(=O)C(N)OC(C)=O | CC(=O)NCNC(=O)[C](N)OC(C)=O + [H] | 386.3
- cyclopropyl: CC(=O)OC(N)C(=O)NCC1CC1 | CC(=O)O[C](N)C(=O)NCC1CC1 + [H] | 386.7
- bromo: CC(=O)OC(N)C(=O)NCBr | CC(=O)O[C](N)C(=O)NCBr + [H] | 386.9
- phenyl: CC(=O)OC(N)C(=O)NCc1ccccc1 | CC(=O)O[C](N)C(=O)NCc1ccccc1 + [H] | 388.6
- methoxycarbonyl: COC(=O)CNC(=O)C(N)OC(C)=O | COC(=O)CNC(=O)[C](N)OC(C)=O + [H] | 389.0
- carboxy: CC(=O)OC(N)C(=O)NCC(=O)O | CC(=O)O[C](N)C(=O)NCC(=O)O + [H] | 389.1

- tert-butyl: CN(C)c1ccnc(C(C)(C)C)c1 | CN(C)c1c[c]nc(C(C)(C)C)c1 + [H] | 445.1
- vinyl: C=Cc1cc(N(C)C)ccn1 | C=Cc1cc(N(C)C)c[c]n1 + [H] | 446.0
- isopropyl: CC(C)c1cc(N(C)C)ccn1 | CC(C)c1cc(N(C)C)c[c]n1 + [H] | 446.2
- ethyl: CCc1cc(N(C)C)ccn1 | CCc1cc(N(C)C)c[c]n1 + [H] | 446.4
- cyclopropyl: CN(C)c1ccnc(C2CC2)c1 | CN(C)c1c[c]nc(C2CC2)c1 + [H] | 446.7
- aminomethyl: CN(C)c1ccnc(CN)c1 | CN(C)c1c[c]nc(CN)c1 + [H] | 447.4
- H: CN(C)c1ccncc1 | CN(C)c1c[c]ncc1 + [H] | 447.9
- ethynyl: C#Cc1cc(N(C)C)ccn1 | C#Cc1cc(N(C)C)c[c]n1 + [H] | 448.5
- amino: CN(C)c1ccnc(N)c1 | CN(C)c1c[c]nc(N)c1 + [H] | 449.1
- acetyl: CC(=O)c1cc(N(C)C)ccn1 | CC(=O)c1cc(N(C)C)c[c]n1 + [H] | 449.7
- formyl: CN(C)c1ccnc(C=O)c1 | CN(C)c1c[c]nc(C=O)c1 + [H] | 450.8
- methoxy: COc1cc(N(C)C)ccn1 | COc1cc(N(C)C)c[c]n1 + [H] | 450.9
- carbamoyl: CN(C)c1ccnc(C(N)=O)c1 | CN(C)c1c[c]nc(C(N)=O)c1 + [H] | 451.4
- trifluoromethyl: CN(C)c1ccnc(C(F)(F)F)c1 | CN(C)c1c[c]nc(C(F)(F)F)c1 + [H] | 451.7
- acetoxy: CC(=O)Oc1cc(N(C)C)ccn1 | CC(=O)Oc1cc(N(C)C)c[c]n1 + [H] | 452.0
- chloro: CN(C)c1ccnc(Cl)c1 | CN(C)c1c[c]nc(Cl)c1 + [H] | 452.2
- bromo: CN(C)c1ccnc(Br)c1 | CN(C)c1c[c]nc(Br)c1 + [H] | 452.3
- hydroxymethyl: CN(C)c1ccnc(CO)c1 | CN(C)c1c[c]nc(CO)c1 + [H] | 452.5
- fluoro: CN(C)c1ccnc(F)c1 | CN(C)c1c[c]nc(F)c1 + [H] | 453.8
- nitro: CN(C)c1ccnc([N+](=O)[O-])c1 | CN(C)c1c[c]nc([N+](=O)[O-])c1 + [H] | 454.2